Reaction enthalpies from bond strengths (computed, gas phase, 298.15 K, bond dissociation enthalpies in kcal/mol, ±0.5 kcal/mol)

NC(Cl)C(=O)OCC(=O)O + ClCl (chlorine) -> O=C(O)Cl + NC(Cl)C(=O)OCCl
Broken: C-C in NC(Cl)C(=O)OCC(=O)O 89.7, Cl-Cl in ClCl (chlorine) 57.8
Formed: C-Cl in O=C(O)Cl 84.1, C-Cl in NC(Cl)C(=O)OCCl 80.7
ΔH = 147.5 - 164.8 = -17.3 kcal/mol

NC(Cl)C(=O)OCC=O + OO (hydrogen peroxide) -> O=CCOC(=O)C(O)Cl + NO (hydroxylamine)
Broken: C-N in NC(Cl)C(=O)OCC=O 83.4, O-O in OO (hydrogen peroxide) 50.1
Formed: C-O in O=CCOC(=O)C(O)Cl 90.6, N-O in NO (hydroxylamine) 63.6
ΔH = 133.5 - 154.2 = -20.7 kcal/mol

NC(Cl)C(=O)OCCl + N (ammonia) -> NN (hydrazine) + O=C(CCl)OCCl
Broken: N-C in NC(Cl)C(=O)OCCl 81.7, N-H in N (ammonia) 107.2
Formed: N-N in NN (hydrazine) 65.4, C-H in O=C(CCl)OCCl 91.0
ΔH = 188.9 - 156.4 = 32.5 kcal/mol

NC(Cl)C(=O)OC[N+](=O)[O-] + ClCl (chlorine) -> Cl (hydrogen chloride) + NC(Cl)C(=O)OC(Cl)[N+](=O)[O-]
Broken: H-C in NC(Cl)C(=O)OC[N+](=O)[O-] 100.9, Cl-Cl in ClCl (chlorine) 57.8
Formed: H-Cl in Cl (hydrogen chloride) 103.0, C-Cl in NC(Cl)C(=O)OC(Cl)[N+](=O)[O-] 78.2
ΔH = 158.7 - 181.2 = -22.5 kcal/mol